**Tautomers (calculated, isolated molecules, 298.15 K, ±0.7 kcal/mol)**

{"tautomer_a": "CC(=O)Oc1ccc(N)cc1Br", "tautomer_b": "C=C(O)Oc1ccc(N)cc1Br", "delta_h_a_to_b_kcal_per_mol": 24.7, "delta_g_a_to_b_kcal_per_mol": 25.2}
{"tautomer_a": "CC(=O)Oc1ccc(S(C)(=O)=O)c(C)c1", "tautomer_b": "C=C(O)Oc1ccc(S(C)(=O)=O)c(C)c1", "delta_h_a_to_b_kcal_per_mol": 24.8, "delta_g_a_to_b_kcal_per_mol": 25.3}
{"tautomer_a": "CC(=O)Oc1ccc(S(C)(=O)=O)cc1C=O", "tautomer_b": "C=C(O)Oc1ccc(S(C)(=O)=O)cc1C=O", "delta_h_a_to_b_kcal_per_mol": 25.9, "delta_g_a_to_b_kcal_per_mol": 26.6}